## Computed geometry (gas phase, Å, at the energy minimum)

### C#C[C@@H]1CC[C@H]1c1ccncc1, C11H11N

Rotational constants (GHz): 1.803, 0.625, 0.482

23
C#C[C@@H]1CC[C@H]1c1ccncc1 C11H11N
C -1.050 -1.215 1.306
H -1.351 -1.050 2.337
H -0.640 -1.261 -1.283
C -1.347 -0.627 -0.746
C -2.648 0.974 -2.422
H 3.080 1.692 -1.800
N 3.533 1.087 0.111
H -3.084 -0.972 0.528
C -0.627 0.015 0.473
H 3.747 0.414 2.040
H -2.369 -2.506 -0.015
H -3.171 1.616 -3.086
C 3.040 0.556 1.232
H -1.203 0.887 0.791
H -0.281 -1.986 1.273
C -2.157 -1.478 0.264
C 2.670 1.264 -0.894
H 0.680 1.103 -1.681
C 0.817 0.378 0.346
C -2.053 0.237 -1.675
C 1.323 0.932 -0.828
H 1.381 -0.246 2.331
C 1.710 0.187 1.396

### C#C[C@@]12CCOC[C@@H](NC(C)=O)C[C@H]1CCSCC2, C15H23NO2S

Rotational constants (GHz): 0.560, 0.208, 0.179

42
C#C[C@@]12CCOC[C@@H](NC(C)=O)C[C@H]1CCSCC2 C15H23NO2S
C 2.901 -2.392 -1.314
H 1.146 -0.789 -4.127
H 3.860 0.682 1.763
C -1.722 0.882 0.074
H 0.294 1.072 0.790
H -0.464 -1.313 3.355
H -2.217 0.905 -0.900
H 3.467 -1.516 -1.002
C 0.186 -1.820 1.389
H -2.046 -1.234 0.273
H -0.541 -1.030 -1.112
C -0.209 0.872 -0.153
H 3.566 -3.249 -1.220
C 1.124 -1.214 -3.124
C 1.683 -2.584 -0.412
H 0.557 0.742 -2.547
H -2.499 4.245 2.081
S 2.564 -2.306 -3.085
H 0.214 -1.812 -3.052
C -2.684 4.429 1.024
O -2.131 3.386 -1.058
C 2.181 -0.523 0.825
C 3.072 0.118 1.328
C -0.424 -0.829 2.381
C 1.086 -0.094 -2.086
H 0.828 -2.470 1.985
C 1.088 -1.304 0.230
C -2.249 -0.320 0.833
H 2.091 0.269 -1.858
H 0.888 -3.106 -0.950
C -2.277 3.270 0.148
H -3.748 4.613 0.883
N -2.123 2.081 0.782
H -2.143 5.314 0.705
H -2.169 2.033 1.786
H 0.226 0.042 2.484
C 0.317 -0.426 -0.796
H 0.016 1.725 -0.793
H 1.983 -3.235 0.411
H -3.330 -0.230 0.928
O -1.774 -0.414 2.159
H -0.588 -2.469 0.974

### C#C[C@@]12CCOC[C@H](NC(C)=O)C[C@@H]1CCSCC2, C15H23NO2S

Rotational constants (GHz): 0.566, 0.205, 0.170

42
C#C[C@@]12CCOC[C@H](NC(C)=O)C[C@@H]1CCSCC2 C15H23NO2S
H 1.529 -1.223 1.594
C 1.401 1.470 -3.580
C 0.541 -1.373 1.155
H -1.672 -3.210 3.935
O 1.476 -3.202 3.020
C -0.697 3.591 -1.504
C 0.620 0.732 -0.289
H -1.150 -0.205 0.579
S -0.097 4.391 0.007
H -0.275 -3.735 4.899
C 0.719 -2.274 -0.065
C 0.642 1.286 -2.660
C -0.267 1.009 -1.537
H 2.066 1.643 -4.390
H 0.094 3.596 -2.252
C -0.105 -0.028 0.835
H 2.100 1.588 0.964
H -0.996 -2.175 -2.780
C -1.263 2.182 -1.361
C -0.695 -3.686 3.898
H 1.415 0.084 -0.662
C 0.280 -2.964 3.002
H 1.078 3.476 1.771
C -0.441 -1.577 -2.058
H -0.110 0.552 1.756
C 0.496 2.995 0.986
H 0.938 -3.282 0.288
H -0.810 -4.705 3.532
H 1.916 2.450 -0.548
H -1.781 2.065 -0.406
H -0.353 2.520 1.476
H 0.581 -1.470 -2.434
H 1.569 -1.946 -0.669
O -0.450 -2.335 -0.858
H -1.260 -1.987 2.086
H -1.538 0.022 -2.931
N -0.260 -2.031 2.172
H -1.974 -0.316 -1.274
H -1.482 4.258 -1.859
C 1.358 1.965 0.255
H -2.021 2.062 -2.138
C -1.123 -0.217 -1.950

### O=C(O[C@@H]1CC[C@@H]2C[C@@H]21)c1cc(Oc2ccc[nH]2)ccc1C(F)F, C18H17F2NO3

Rotational constants (GHz): 0.237, 0.209, 0.121

41
O=C(O[C@@H]1CC[C@@H]2C[C@@H]21)c1cc(Oc2ccc[nH]2)ccc1C(F)F C18H17F2NO3
H -2.162 -3.288 0.898
H 2.760 -0.306 0.508
O 0.403 0.363 -1.161
C -2.766 1.909 -0.354
C -2.885 3.004 -1.381
C 2.654 1.355 -0.985
F -2.883 2.459 -2.631
C -1.546 0.087 0.680
H -2.092 3.740 -1.337
C 0.356 -3.087 2.843
O -0.124 2.518 -1.512
C -0.385 1.436 -1.043
H 2.005 -1.447 -1.247
C 3.984 0.651 -1.099
C -0.292 -3.725 1.816
C 3.228 0.617 0.196
C -3.852 1.615 0.466
H 1.470 1.117 -2.751
H 2.576 2.429 -0.951
F -4.077 3.647 -1.244
H 1.301 -3.380 3.265
C -3.797 0.580 1.388
C -1.605 1.135 -0.237
H -0.249 -1.268 4.027
H 3.607 1.225 1.002
C -0.451 -1.985 3.252
H -0.027 -4.596 1.246
H -0.643 -0.500 0.763
H -4.637 0.354 2.028
H 1.965 -1.239 -2.989
O -2.653 -1.193 2.421
C -1.560 -2.007 2.453
H 4.371 -1.414 -1.705
C -2.641 -0.181 1.488
C 2.304 -0.786 -2.060
H 4.898 1.224 -1.140
C 1.670 0.584 -1.823
H -4.753 2.202 0.377
N -1.468 -3.055 1.583
C 3.816 -0.534 -2.029
H 4.177 -0.263 -3.022

### O=S(=O)(NC[C@@H](NC[C@]1(Cl)CCSS1)c1ccon1)c1nnsn1, C10H13ClN6O3S4

Rotational constants (GHz): 0.210, 0.152, 0.112

37
O=S(=O)(NC[C@@H](NC[C@]1(Cl)CCSS1)c1ccon1)c1nnsn1 C10H13ClN6O3S4
C -2.398 0.014 -1.767
N 0.712 -1.514 3.076
C -2.798 -0.001 -3.134
O -1.993 1.989 3.197
H 4.339 -2.122 0.901
H 0.075 -0.667 0.062
H 0.050 2.002 0.544
O -3.499 -1.815 -2.077
H 0.160 -1.251 -1.605
C 3.929 -1.285 0.338
O 0.193 3.159 2.908
C 0.436 -0.427 -0.938
H -1.796 2.021 -1.475
H 2.638 -2.372 -1.031
S -0.692 2.087 2.629
H -2.816 1.416 0.619
N -2.808 -1.059 -1.137
N 0.883 0.607 4.279
S 2.468 1.107 0.144
C -1.811 1.048 0.430
C -1.542 1.039 -1.074
H -2.616 0.739 -3.892
H 4.639 -0.970 -0.425
C 0.171 0.611 3.172
H -3.988 -1.648 -4.062
C 1.950 -0.349 -0.847
S 1.414 -0.908 4.437
Cl 2.592 -0.108 -2.528
S 3.638 0.062 1.509
C 2.569 -1.610 -0.255
C -3.477 -1.165 -3.248
H 1.912 -1.970 0.539
H -1.740 0.041 0.836
N -0.112 0.859 -1.336
N -0.837 1.954 1.039
N 0.060 -0.562 2.481
H 0.097 1.046 -2.308